# Geometry and vibrations, calculated (gas phase, Å, at the energy minimum)

## [N-]=[N+]=N/C=C\c1cccs1, C6H5N3S

Frequencies (harmonic, cm-1): 48, 84, 91, 190, 214, 264, 429, 512, 527, 545, 597, 634, 672, 711, 734, 741, 770, 840, 872, 915, 930, 1007, 1070, 1098, 1202, 1239, 1287, 1319, 1372, 1430, 1474, 1554, 1681, 2184, 3176, 3196, 3208, 3226, 3252
Zero-point energy: 270.9 kJ/mol
Entropy at 298.15 K (vibrations below 60 cm^-1 counted as 60): 396.0 J/(mol K)
Rotational constants (GHz): 3.447, 0.631, 0.533

15
[N-]=[N+]=N/C=C\c1cccs1 C6H5N3S
C 0.34 0.29 -1.24
H 1.18 0.70 -1.78
H 2.36 0.61 2.96
C 1.65 0.58 0.87
C 0.51 0.20 0.19
N -3.72 -1.23 -2.71
S -0.66 -0.42 1.30
H 2.51 1.00 0.36
C 1.57 0.38 2.27
C 0.37 -0.16 2.64
N -1.88 -0.60 -1.36
C -0.73 -0.06 -1.97
H -0.74 0.06 -3.04
N -2.80 -0.91 -2.12
H 0.04 -0.42 3.63

## [N-]=[N+]=N/C=C/c1ccncc1, C7H6N4

Frequencies (harmonic, cm-1): 21, 84, 111, 142, 219, 288, 314, 382, 422, 528, 542, 609, 671, 681, 747, 809, 857, 869, 878, 953, 980, 1003, 1008, 1060, 1091, 1112, 1222, 1245, 1263, 1298, 1334, 1352, 1371, 1446, 1532, 1598, 1644, 1692, 2182, 3168, 3172, 3174, 3178, 3193, 3199
Zero-point energy: 326.9 kJ/mol
Entropy at 298.15 K (vibrations below 60 cm^-1 counted as 60): 402.8 J/(mol K)
Rotational constants (GHz): 4.577, 0.437, 0.399

17
[N-]=[N+]=N/C=C/c1ccncc1 C7H6N4
H -1.15 -0.87 2.21
C -1.79 1.17 2.02
N 2.38 -2.48 -2.45
C 0.45 -1.11 0.07
N -1.76 2.33 1.36
H 0.44 -1.95 0.75
C -1.08 0.04 1.63
H 0.36 1.43 -1.09
C 1.12 -1.24 -1.08
C -0.24 1.30 -0.21
H -0.96 3.32 -0.26
N 2.95 -2.64 -3.41
C -0.99 2.37 0.27
C -0.28 0.09 0.48
H -2.41 1.14 2.90
N 1.79 -2.44 -1.36
H 1.17 -0.46 -1.82

## C#C[C@@H](C=C)N/C=C\CC(C)=O, C10H13NO

Frequencies (harmonic, cm-1): 27, 37, 64, 81, 109, 126, 140, 158, 194, 227, 278, 351, 374, 395, 464, 528, 539, 567, 621, 641, 652, 660, 685, 727, 764, 817, 887, 912, 952, 958, 973, 1000, 1018, 1040, 1049, 1118, 1146, 1176, 1196, 1262, 1278, 1316, 1317, 1334, 1352, 1395, 1422, 1449, 1470, 1484, 1488, 1528, 1696, 1705, 1754, 2168, 3024, 3043, 3046, 3111, 3116, 3154, 3164, 3171, 3176, 3211, 3250, 3461, 3500
Zero-point energy: 541.3 kJ/mol
Entropy at 298.15 K (vibrations below 60 cm^-1 counted as 60): 486.5 J/(mol K)
Rotational constants (GHz): 1.441, 0.532, 0.512

25
C#C[C@@H](C=C)N/C=C\CC(C)=O C10H13NO
H -2.88 -0.05 -0.01
N -0.95 0.09 0.69
C -0.75 1.41 0.32
H 4.10 1.44 -0.12
C 1.55 1.56 1.29
H -1.01 -1.15 -3.61
C -1.97 -0.66 -0.03
C -2.26 -1.93 0.72
C 0.35 2.13 0.58
C -1.30 -1.02 -2.60
H 2.77 1.97 -1.14
H 2.24 2.36 1.55
H -1.91 -3.32 -0.83
C 2.23 0.56 0.37
C -2.19 -3.16 0.20
H -1.59 1.87 -0.18
H 0.36 3.17 0.26
H 1.25 1.04 2.20
H -0.09 -0.45 0.80
C -1.62 -0.88 -1.45
H 3.46 0.33 -1.36
H -2.41 -4.02 0.81
H -2.53 -1.78 1.75
O 1.95 -0.62 0.43
C 3.20 1.10 -0.64